**Enthalpies of isomers (calculated, gas phase, 298.15 K)**

C8H9F3O3 (±0.2 kcal/mol):

isomer	enthalpy above the lowest of these (kcal/mol)
COC(=O)[C@H]1CC[C@H](C(F)(F)F)C1=O	0.0
COC(=O)[C@H]1CC[C@@H](C(F)(F)F)C1=O	0.5

C9H10N2 (±0.5 kcal/mol):

isomer	enthalpy above the lowest of these (kcal/mol)
C[C@H](N)c1ccc(C#N)cc1	0.0
C[C@](N)(C#N)c1ccccc1	2.0
NCC=C=Cc1ccncc1	39.0
C#C[C@H](N)Cc1ccncc1	42.5
C#CCC[C@](N)(C#N)CC#C	84.1
C#CCC[C@](N)(C#N)C#CC	84.6

C14H16N2O6S2 (±0.3 kcal/mol):

isomer	enthalpy above the lowest of these (kcal/mol)
C[C@H](O)/C(=N\O)c1ccc2nc(S(C)(=O)=O)cc(S(C)(=O)=O)c2c1	0.0
C[C@H](O)/C(=N/O)c1ccc2nc(S(C)(=O)=O)cc(S(C)(=O)=O)c2c1	0.5

C12H20S (±0.2 kcal/mol):

isomer	enthalpy above the lowest of these (kcal/mol)
C1CC[C@]23CCC[C@H]2CCS[C@H]3C1	0.0
C1CC[C@]23CCC[C@H]2CCS[C@@H]3C1	0.1
C1CC[C@]23CCC[C@@H]2CCS[C@@H]3C1	0.4
C1CC[C@]23CCC[C@@H]2CCS[C@H]3C1	14.3

C16H18N2 (±0.3 kcal/mol):

isomer	enthalpy above the lowest of these (kcal/mol)
c1cc([C@@H]2CC[C@@H](c3ccncc3)CC2)ccn1	0.0
c1cc([C@@H]2CC[C@H](c3ccncc3)CC2)ccn1	4.4

C14H26N2O2 (±0.3 kcal/mol):

isomer	enthalpy above the lowest of these (kcal/mol)
CO[C@]1(N)CNCC[C@H]1/C=C/[C@@H]1CCC[C@H](C)O1	0.0
CO[C@]1(N)CNCC[C@H]1/C=C/[C@@H]1CCC[C@@H](C)O1	3.6
CO[C@]1(N)CNCC[C@H]1/C=C\[C@H]1CCC[C@@H](C)O1	3.6
CO[C@]1(N)CNCC[C@H]1/C=C/[C@H]1CCC[C@H](C)O1	5.4

C13H15NO (±0.2 kcal/mol):

isomer	enthalpy above the lowest of these (kcal/mol)
C(=C/[C@H]1C[C@H]2OCC[C@@H]12)/c1ccccn1	0.0
C(=C\[C@H]1C[C@H]2OCC[C@H]12)/c1ccccn1	24.4
C(=C/[C@H]1C[C@H]2OCC[C@H]12)/c1ccccn1	26.5
C(=C/[C@H]1C[C@@H]2OCC[C@@H]12)/c1ccccn1	27.3

C9H16O2Si (±0.2 kcal/mol):

isomer	enthalpy above the lowest of these (kcal/mol)
C[Si](C)(C)/C=C/C=C/CC(=O)O	0.0
C[Si](C)(C)/C=C/C=C\CC(=O)O	0.8
C[Si](C)(C)/C=C\C=C\CC(=O)O	1.4
C[Si](C)(C)/C=C\C=C/CC(=O)O	2.8